Tautomers, calculated (gas phase, 298.15 K, ±0.6 kcal/mol):

tautomer A: tautomer B | ΔH (A to B) (kcal/mol) | ΔG (A to B) (kcal/mol)
C#CC1=C(O)OC(CN)C1: C#CC1CC(CN)OC1=O | -16.2 | -16.1
C#CC1CC(Cc2ccccc2)=C(O)O1: C#CC1CC(Cc2ccccc2)C(=O)O1 | -24.0 | -23.1
C#CC1=C(O)OC(Cc2ccccc2)C1: C#CC1CC(Cc2ccccc2)OC1=O | -17.0 | -16.2
C#CC1=C(O)OC(Cl)C1: C#CC1CC(Cl)OC1=O | -15.9 | -15.7